## Conformers (calculated, gas phase, atoms numbered as in the SMILES, hydrogens last, from a machine-learned potential, ±0.4 kJ/mol)

### CC(=O)Nc1ccc([C@H](C)C(F)(F)c2nnc[nH]2)cc1

conformer	shape	ΔE (kJ/mol)
1	C1-C2-N4-C5 179°; C2-N4-C5-C6 -174°; C7-C8-C9-C10 -135°; C8-C9-C11-F12 -177°; C9-C11-C14-N15 -55°	0.00
2	C1-C2-N4-C5 179°; C2-N4-C5-C6 172°; C7-C8-C9-C10 35°; C8-C9-C11-F12 177°; C9-C11-C14-N15 67°	1.03
3	C1-C2-N4-C5 176°; C2-N4-C5-C6 -178°; C7-C8-C9-C10 39°; C8-C9-C11-F12 179°; C9-C11-C14-N15 66°	1.17
4	C1-C2-N4-C5 180°; C2-N4-C5-C6 175°; C7-C8-C9-C10 37°; C8-C9-C11-F12 178°; C9-C11-C14-N15 68°	1.44
5	C1-C2-N4-C5 178°; C2-N4-C5-C6 -179°; C7-C8-C9-C10 41°; C8-C9-C11-F12 -64°; C9-C11-C14-N15 65°	1.47

### CC(=O)Nc1ccc([C@H](C)c2ccccn2)cc1

conformer	shape	ΔE (kJ/mol)
1	C1-C2-N4-C5 -176°; C2-N4-C5-C6 -4°; C7-C8-C9-C10 -115°; C8-C9-C11-C12 -97°	0.00
2	C1-C2-N4-C5 177°; C2-N4-C5-C6 4°; C7-C8-C9-C10 -110°; C8-C9-C11-C12 -94°	0.08
3	C1-C2-N4-C5 -176°; C2-N4-C5-C6 -6°; C7-C8-C9-C10 -120°; C8-C9-C11-C12 -101°	0.14
4	C1-C2-N4-C5 -178°; C2-N4-C5-C6 -6°; C7-C8-C9-C10 -119°; C8-C9-C11-C12 -96°	0.51
5	C1-C2-N4-C5 -177°; C2-N4-C5-C6 0°; C7-C8-C9-C10 67°; C8-C9-C11-C12 -95°	1.56

### CC(=O)Nc1ccc(C(F)(F)F)c(C(=O)c2nn[nH]n2)c1

conformer	shape	ΔE (kJ/mol)
1	C1-C2-N4-C5 177°; C2-N4-C5-C6 1°; C7-C8-C9-F10 -157°; C8-C13-C14-O15 -127°; C13-C14-C16-N17 16°	0.00
2	C1-C2-N4-C5 178°; C2-N4-C5-C6 3°; C7-C8-C9-F10 -83°; C8-C13-C14-O15 127°; C13-C14-C16-N17 -18°	0.06
3	C1-C2-N4-C5 178°; C2-N4-C5-C6 -2°; C7-C8-C9-F10 -37°; C8-C13-C14-O15 -128°; C13-C14-C16-N17 -167°	0.48
4	C1-C2-N4-C5 177°; C2-N4-C5-C6 -176°; C7-C8-C9-F10 -139°; C8-C13-C14-O15 51°; C13-C14-C16-N17 16°	1.22
5	C1-C2-N4-C5 176°; C2-N4-C5-C6 -173°; C7-C8-C9-F10 21°; C8-C13-C14-O15 -52°; C13-C14-C16-N17 168°	2.66

### CC(=O)Nc1ccc(C(F)(F)F)c(C(C)(C)C)n1

conformer	shape	ΔE (kJ/mol)
1	C1-C2-N4-C5 -178°; C2-N4-C5-C6 -1°; C7-C8-C9-F10 -15°; C8-C13-C14-C15 -82°	0.00
2	C1-C2-N4-C5 -1°; C2-N4-C5-C6 180°; C7-C8-C9-F10 -15°; C8-C13-C14-C15 -83°	15.67
3	C1-C2-N4-C5 1°; C2-N4-C5-C6 0°; C7-C8-C9-F10 -134°; C8-C13-C14-C15 -82°	19.52
4	C1-C2-N4-C5 178°; C2-N4-C5-C6 -159°; C7-C8-C9-F10 13°; C8-C13-C14-C15 -160°	31.16

### CC(=O)Nc1ccc(C(F)(F)F)c(SCc2ncon2)c1

conformer	shape	ΔE (kJ/mol)
1	C1-C2-N4-C5 177°; C2-N4-C5-C6 0°; C7-C8-C9-F10 -1°; C8-C13-S14-C15 -90°; C13-S14-C15-C16 -63°	0.00
2	C1-C2-N4-C5 -174°; C2-N4-C5-C6 152°; C7-C8-C9-F10 -3°; C8-C13-S14-C15 -94°; C13-S14-C15-C16 -64°	1.27
3	C1-C2-N4-C5 178°; C2-N4-C5-C6 4°; C7-C8-C9-F10 114°; C8-C13-S14-C15 113°; C13-S14-C15-C16 -66°	1.68
4	C1-C2-N4-C5 -176°; C2-N4-C5-C6 0°; C7-C8-C9-F10 -126°; C8-C13-S14-C15 131°; C13-S14-C15-C16 -57°	2.48
5	C1-C2-N4-C5 -177°; C2-N4-C5-C6 -3°; C7-C8-C9-F10 -117°; C8-C13-S14-C15 -111°; C13-S14-C15-C16 66°	4.00

### CC(=O)Nc1ccc(C(F)F)c(C(F)(F)C#Cn2cncn2)n1

conformer	shape	ΔE (kJ/mol)
1	C1-C2-N4-C5 -178°; C2-N4-C5-C6 0°; C7-C8-C9-F10 -116°; C8-C12-C13-F14 34°	0.00
2	C1-C2-N4-C5 178°; C2-N4-C5-C6 1°; C7-C8-C9-F10 -82°; C8-C12-C13-F14 -159°	1.57
3	C1-C2-N4-C5 179°; C2-N4-C5-C6 1°; C7-C8-C9-F10 80°; C8-C12-C13-F14 162°	1.61
4	C1-C2-N4-C5 -177°; C2-N4-C5-C6 -2°; C7-C8-C9-F10 116°; C8-C12-C13-F14 -33°	4.86
5	C1-C2-N4-C5 -178°; C2-N4-C5-C6 1°; C7-C8-C9-F10 -136°; C8-C12-C13-F14 -77°	9.51